Calculated positions (Å) and forces (eV/Å, ±0.009), a distorted molecule. Atoms in the order of the SMILES, hydrogens last

O=C1NC(=O)[C@H](Oc2ccccc2)[C@H]1[C@H]1CO1

Energy above the relaxed shape: 4.88 eV

{"atoms": ["O", "C", "N", "C", "O", "C", "O", "C", "C", "C", "C", "C", "C", "C", "C", "C", "O", "H", "H", "H", "H", "H", "H", "H", "H", "H", "H", "H"],
 "positions": [[-2.4, 0.27, 3.82], [-2.09, 0.05, 2.63], [-2.88, 0.59, 1.63], [-2.39, 0.43, 0.38], [-2.89, 0.71, -0.62], [-0.9, 0.07, 0.54], [-0.35, -0.9, -0.19], [0.37, -0.4, -1.33], [0.06, 0.65, -2.0], [0.86, 0.93, -2.99], [1.82, 0.07, -3.61], [2.01, -1.11, -2.94], [1.13, -1.31, -1.89], [-0.88, -0.48, 1.99], [0.29, -0.04, 2.77], [1.63, -0.01, 2.28], [0.89, 1.19, 2.64], [-4.04, 0.92, 1.8], [-0.24, 0.97, 0.58], [-0.7, 1.3, -1.75], [0.45, 1.92, -3.64], [2.4, 0.42, -4.51], [2.73, -1.82, -3.36], [1.38, -2.37, -1.34], [-1.06, -1.58, 1.92], [0.35, -0.27, 3.89], [1.82, 0.06, 0.98], [2.66, 0.02, 2.76]],
 "forces": [[1.28, -1.46, -2.56], [-2.66, 2.93, 3.41], [-5.62, 0.68, 1.33], [3.7, -0.13, 2.03], [-2.88, 0.92, -4.6], [-0.09, 0.48, 3.72], [1.27, -0.19, -3.31], [-2.69, -5.23, 4.83], [-1.23, 3.25, 0.38], [1.07, 4.18, -7.75], [-0.12, 2.44, 0.03], [0.01, 0.05, -1.57], [5.2, -6.98, 1.24], [-0.24, -0.3, -0.32], [1.2, -2.36, 4.1], [3.45, 2.26, -5.16], [-0.23, 1.34, -0.99], [4.88, -1.31, -0.53], [-0.81, 0.02, -0.33], [-1.8, 1.45, 0.7], [1.64, -2.55, 1.66], [-0.77, -0.58, 1.2], [-0.61, -0.02, 0.78], [-1.22, 2.71, -0.99], [0.76, 0.45, 0.16], [-1.11, -0.35, -1.38], [-0.67, -0.73, 3.88], [-1.71, -0.95, 0.02]]}